Calculated reaction thermochemistry (gas phase, 298.15 K, from a machine-learned potential, ±0.8 kcal/mol):

{"reaction": "CC + CC(C)c1cncc([N+](=O)[O-])c1 ⇌ CC(C)(C)c1cncc([N+](=O)[O-])c1 + C", "reaction_enthalpy_kcal_per_mol": -3.8}
{"reaction": "CC(C)(C)c1cnc(Cl)c([N+](=O)[O-])c1 + Cl ⇌ CC(C)(C)c1cncc([N+](=O)[O-])c1 + ClCl", "reaction_enthalpy_kcal_per_mol": 24.2}